Bond dissociation enthalpy by substituent, computed (gas phase, 298.15 K, machine-learned potential, ±0.6 kcal/mol)

substituent,molecule,product,bond dissociation enthalpy (kcal/mol)
cyano,COOc1cccc(CC#N)c1,COOc1cccc([CH]C#N)c1 + [H],82.4
methoxy,COCc1cccc(OOC)c1,CO[CH]c1cccc(OOC)c1 + [H],83.5
methoxycarbonyl,COOc1cccc(CC(=O)OC)c1,COOc1cccc([CH]C(=O)OC)c1 + [H],84.7
cyclopropyl,COOc1cccc(CC2CC2)c1,COOc1cccc([CH]C2CC2)c1 + [H],86.2
acetoxy,COOc1cccc(COC(C)=O)c1,COOc1cccc([CH]OC(C)=O)c1 + [H],87.1
bromo,COOc1cccc(CBr)c1,COOc1cccc([CH]Br)c1 + [H],88.1
H,COOc1cccc(C)c1,[CH2]c1cccc(OOC)c1 + [H],89.5
benzyl,COOc1cccc(CCc2ccccc2)c1,COOc1cccc([CH]Cc2ccccc2)c1 + [H],90.5